**Calculated conformers (isolated molecules, atoms numbered as in the SMILES, hydrogens last, ±0.4 kJ/mol)**

**CSNC(=O)NC(F)(F)F**

| conformer | shape | ΔE (kJ/mol) |
| --- | --- | --- |
| 1 | C1-S2-N3-C4 82°; S2-N3-C4-O5 -173°; N3-C4-N6-C7 171°; C4-N6-C7-F8 -57° | 0.0 |
| 2 | C1-S2-N3-C4 72°; S2-N3-C4-O5 -4°; N3-C4-N6-C7 -32°; C4-N6-C7-F8 69° | 7.8 |
| 3 | C1-S2-N3-C4 79°; S2-N3-C4-O5 -3°; N3-C4-N6-C7 28°; C4-N6-C7-F8 173° | 9.6 |
| 4 | C1-S2-N3-C4 69°; S2-N3-C4-O5 -1°; N3-C4-N6-C7 -175°; C4-N6-C7-F8 58° | 14.9 |

**CSNC(=O)N[C@@H]1CO1**

| conformer | shape | ΔE (kJ/mol) |
| --- | --- | --- |
| 1 | C1-S2-N3-C4 77°; S2-N3-C4-O5 -165°; N3-C4-N6-C7 -169°; C4-N6-C7-C8 179° | 0.0 |
| 2 | C1-S2-N3-C4 -84°; S2-N3-C4-O5 176°; N3-C4-N6-C7 -168°; C4-N6-C7-C8 175° | 1.0 |

**CSNC(=O)NN**

| conformer | shape | ΔE (kJ/mol) |
| --- | --- | --- |
| 1 | C1-S2-N3-C4 81°; S2-N3-C4-O5 -176°; N3-C4-N6-N7 168°; C4-N6-N7-H13 -27° | 0.0 |
| 2 | C1-S2-N3-C4 73°; S2-N3-C4-O5 1°; N3-C4-N6-N7 -17°; C4-N6-N7-H13 141° | 10.1 |
| 3 | C1-S2-N3-C4 70°; S2-N3-C4-O5 0°; N3-C4-N6-N7 -172°; C4-N6-N7-H13 -90° | 11.2 |
| 4 | C1-S2-N3-C4 83°; S2-N3-C4-O5 -8°; N3-C4-N6-N7 168°; C4-N6-N7-H13 89° | 14.5 |

**CSNC(=O)N[N+](=O)[O-]**

| conformer | shape | ΔE (kJ/mol) |
| --- | --- | --- |
| 1 | C1-S2-N3-C4 77°; S2-N3-C4-O5 -5°; N3-C4-N6-N7 -19°; C4-N6-N7-O8 -160°; hydrogen bond N3-H···O9 1.94 Å | 0.0 |
| 2 | C1-S2-N3-C4 -86°; S2-N3-C4-O5 -179°; N3-C4-N6-N7 -167°; C4-N6-N7-O8 -42° | 16.6 |
| 3 | C1-S2-N3-C4 122°; S2-N3-C4-O5 155°; N3-C4-N6-N7 -64°; C4-N6-N7-O8 -160° | 21.3 |
| 4 | C1-S2-N3-C4 87°; S2-N3-C4-O5 -163°; N3-C4-N6-N7 66°; C4-N6-N7-O8 160° | 21.6 |
| 5 | C1-S2-N3-C4 72°; S2-N3-C4-O5 -4°; N3-C4-N6-N7 173°; C4-N6-N7-O8 -48° | 24.7 |

**CSNC(=O)Nc1ccc(C(F)(F)F)cc1**

| conformer | shape | ΔE (kJ/mol) |
| --- | --- | --- |
| 1 | C1-S2-N3-C4 82°; S2-N3-C4-O5 -172°; N3-C4-N6-C7 179°; C4-N6-C7-C8 4°; C9-C10-C11-F12 -27° | 0.0 |
| 2 | C1-S2-N3-C4 82°; S2-N3-C4-O5 -171°; N3-C4-N6-C7 179°; C4-N6-C7-C8 -179°; C9-C10-C11-F12 138° | 0.1 |
| 3 | C1-S2-N3-C4 70°; S2-N3-C4-O5 0°; N3-C4-N6-C7 177°; C4-N6-C7-C8 180°; C9-C10-C11-F12 -175° | 17.6 |

**CSNC(=O)Nc1ccc([N+](=O)[O-])cc1**

| conformer | shape | ΔE (kJ/mol) |
| --- | --- | --- |
| 1 | C1-S2-N3-C4 84°; S2-N3-C4-O5 -172°; N3-C4-N6-C7 179°; C4-N6-C7-C8 3°; C9-C10-N11-O12 -1° | 0.0 |
| 2 | C1-S2-N3-C4 71°; S2-N3-C4-O5 -2°; N3-C4-N6-C7 175°; C4-N6-C7-C8 173°; C9-C10-N11-O12 -1° | 17.7 |
| 3 | C1-S2-N3-C4 70°; S2-N3-C4-O5 -1°; N3-C4-N6-C7 174°; C4-N6-C7-C8 -1°; C9-C10-N11-O12 -179° | 17.8 |